Enthalpies of isomers, computed (isolated molecules, 298.15 K, ±0.3 kcal/mol):

C11H17N3O2S:

isomer                                       ΔH relative to the lowest isomer listed (kcal/mol)
c1c[nH]c(CC[C@@H]2OC[C@H]3CNCS[C@@H]3O2)n1   0.0
c1c[nH]c(CC[C@@H]2OC[C@@H]3CNCS[C@@H]3O2)n1  2.1
c1c[nH]c(CC[C@@H]2OC[C@@H]3CNCS[C@H]3O2)n1   2.3
c1c[nH]c(CC[C@@H]2OC[C@H]3CNCS[C@H]3O2)n1    3.7

C13H13NO2:

isomer                         ΔH relative to the lowest isomer listed (kcal/mol)
Cc1ccc(CC(=O)/C=C(\O)CC#N)cc1  0.0
Cc1ccc(CC(=O)/C=C(/O)CC#N)cc1  9.7

C15H22N4O3:

isomer                                                   ΔH relative to the lowest isomer listed (kcal/mol)
O=C(O)CN(c1cnncn1)[C@@H]1CC[C@@H](CCO)[C@@H]2CC[C@@H]21  0.0
O=C(O)CN(c1cnncn1)[C@@H]1CC[C@@H](CCO)[C@H]2CC[C@H]21    0.3
O=C(O)CN(c1cnncn1)[C@@H]1CC[C@@H](CCO)[C@@H]2CC[C@H]21   3.7
O=C(O)CN(c1cnncn1)[C@@H]1CC[C@@H](CCO)[C@H]2CC[C@@H]21   10.7

C10H13NO2:

isomer                              ΔH relative to the lowest isomer listed (kcal/mol)
CC(=O)C[C@H]1C=C[C@@H](C(N)=O)C=C1  0.0
CC(=O)C[C@H]1C=C[C@H](C(N)=O)C=C1   1.1